# Calculated electron affinities of radicals (isolated molecules, 298.15 K, machine-learned potential, ±2 kJ/mol)

radical: anion, electron affinity (kJ/mol)
[O]c1ccc(C2CC2)[nH]1: [O-]c1ccc(C2CC2)[nH]1, 130
OC1=CC=C(C2CC2)[N]1: Oc1ccc(C2CC2)[n-]1, 161
[O]NC1CCNC(O)C1: [O-]NC1CCNC(O)C1, 66
O[N]C1CCNC(O)C1: O[N-]C1CCNC(O)C1, 48
ONC1CC[N]C(O)C1: ONC1CC[N-]C(O)C1, 128
[O]C1CC(NO)CCN1: [O-]C1CC(NO)CCN1, 226
O=C1[CH]C(F)CCN1Cc1ccccc1: O=C1[CH-]C(F)CCN1Cc1ccccc1, 210
CC(C)(C)COC(=O)[C](N)CN: CC(C)(C)COC(=O)[C-](N)CN, 108
CC(C)(C)COC(=O)C([NH])CN: CC(C)(C)COC(=O)C([NH-])CN, 125
CC(C)(C)COC(=O)C(N)C[NH]: CC(C)(C)COC(=O)C(N)C[NH-], 126
[O]C(=O)CC(O)CC(=O)O: O=C([O-])CC(O)CC(=O)O, 439
O=C(O)[CH]C(O)CC(=O)O: O=C(O)[CH-]C(O)CC(=O)O, 262
[CH2]C(=O)Nc1nc(N)co1: [CH2-]C(=O)Nc1nc(N)co1, 196
CC(=O)[N]c1nc(N)co1: CC(=O)[N-]c1nc(N)co1, 240
CC(=O)Nc1nc([NH])co1: CC(=O)Nc1nc([NH-])co1, 152